Relaxed molecules: calculated positions (Å); atoms in no particular order

atom x y z
C1 -2.309 1.002 -0.551
H2 -0.502 -2.650 -0.679
S3 -0.202 -2.601 2.170
H4 1.092 -1.975 -1.108
H5 0.969 0.012 2.990
F6 -2.127 3.178 -1.407
H7 0.931 0.854 1.396
C8 -1.567 1.977 -1.195
H9 -3.318 1.217 -0.234
C10 1.543 0.320 2.119
H11 0.268 2.547 -2.125
C12 -1.722 -0.239 -0.335
C13 0.208 -1.849 -0.483
H14 1.321 0.321 -1.705
S15 2.229 -1.155 1.330
C16 0.300 0.508 -1.403
H17 2.401 0.918 2.415
C18 0.612 -1.915 0.959
H19 -2.282 -1.013 0.174
C20 -0.419 -0.497 -0.760
C21 -0.273 1.756 -1.627
O22 2.848 -0.717 0.059

SMILES: C[S@](=O)C(=S)Cc1ccc(F)cc1

atom x y z
H1 -1.233 2.495 -1.077
H2 1.865 0.193 -0.632
C3 1.580 -2.076 1.882
O4 -0.071 -0.625 1.078
C5 2.867 -2.589 1.856
C6 1.222 -1.067 0.989
H7 -0.851 -0.588 -1.667
H8 3.141 -3.370 2.550
H9 -3.709 3.574 -1.390
C10 -1.831 0.659 0.049
C11 3.806 -2.101 0.948
H12 -2.673 0.116 0.437
H13 0.841 -2.438 2.581
C14 -4.177 2.605 -1.547
C15 -0.882 0.295 -1.056
H16 4.154 -0.713 -0.648
H17 -4.518 2.198 -0.599
C18 -1.715 1.523 -1.165
C19 -0.387 0.511 0.337
H20 4.809 -2.500 0.933
H21 -5.027 2.727 -2.214
S22 -3.031 1.473 -2.357
C23 3.438 -1.098 0.065
H24 0.233 1.373 0.578
C25 2.145 -0.574 0.074

SMILES: CS[C@H]1[C@@H]2[C@@H](Oc3ccccc3)[C@H]12

atom x y z
H1 -0.316 1.151 -1.038
C2 1.218 -0.990 -0.506
B3 -1.864 0.289 0.257
H4 -2.611 0.185 -2.010
H5 2.246 -0.670 2.039
C6 1.938 0.187 0.042
O7 1.282 0.960 1.072
H8 -0.466 -1.863 -1.380
C9 2.444 0.191 1.414
H10 -0.439 0.601 1.524
H11 1.769 -1.922 -0.520
O12 -1.682 0.208 -2.248
O13 -1.401 0.467 1.511
O14 -3.202 0.132 0.030
H15 -3.716 0.177 0.838
H16 3.310 0.786 1.670
H17 2.449 0.822 -0.674
C18 -0.931 0.244 -1.034
C19 -0.027 -0.953 -0.989

SMILES: OB(O)[C@H](O)/C=C\[C@@H]1CO1

atom x y z
H1 -1.280 -0.792 -1.023
H2 2.323 1.787 -0.765
H3 -2.605 0.602 0.385
C4 1.455 -0.553 0.007
H5 -2.985 -0.886 1.286
H6 2.186 -0.063 0.658
H7 0.556 1.759 -0.918
H8 -1.167 -2.070 0.191
C9 -2.184 -0.260 0.904
H10 1.702 -1.611 -0.070
O11 -1.432 0.220 2.040
C12 0.093 -0.394 0.598
C13 1.489 1.369 -1.334
C14 -1.167 -0.988 0.039
H15 1.573 1.670 -2.373
O16 1.522 -0.044 -1.310
N17 -0.079 0.254 1.686

SMILES: COCC1=NOCC1

atom x y z
O1 1.320 -2.662 0.703
H2 -1.144 -3.239 0.645
C3 -1.574 -1.684 -0.751
H4 -3.564 -1.139 -0.215
H5 -1.584 -1.697 1.389
H6 1.584 3.363 -1.051
H7 0.158 2.214 1.476
C8 1.411 0.146 0.069
H9 -3.390 -2.817 -0.696
H10 1.603 1.706 2.338
C11 1.248 2.234 1.456
C12 1.767 1.594 0.182
H13 1.778 -0.379 -0.817
H14 2.862 1.634 0.174
C15 0.449 -1.826 0.713
H16 -3.344 -1.535 -1.936
N17 0.691 -0.458 0.926
C18 -3.065 -1.802 -0.922
H19 1.648 1.862 -1.980
H20 1.575 3.272 1.512
O21 -0.854 -1.249 -1.621
C22 1.266 2.322 -1.068
H23 0.177 2.296 -1.107
C24 -1.016 -2.158 0.580

SMILES: CC(=O)CC(=O)/N=C/C(C)C

atom x y z
C1 1.692 0.582 0.137
C2 0.523 -0.200 -0.377
O3 1.347 -2.345 0.482
H4 -2.282 1.151 -1.178
H5 2.606 0.017 0.265
H6 -1.236 -2.818 0.640
H7 -0.881 0.918 0.811
N8 -0.909 -1.901 0.376
C9 1.654 1.884 0.406
O10 -2.944 -0.892 -0.064
C11 -0.869 0.372 -0.141
H12 2.533 2.399 0.765
O13 -1.318 1.176 -1.196
H14 0.756 2.472 0.262
C15 0.441 -1.602 0.219
H16 0.632 -0.357 -1.456
C17 -1.744 -0.857 0.049

SMILES: C=C[C@H]1C(=O)NC(=O)[C@@H]1O